Vibrations (computed, isolated molecules, harmonic)

**NC/C=C/c1cccc(S)c1, C9H11NS**

Frequencies (harmonic, cm-1): 23, 83, 91, 100, 127, 183, 226, 262, 278, 336, 388, 417, 442, 484, 576, 629, 695, 713, 785, 820, 858, 881, 896, 907, 934, 952, 986, 996, 1014, 1055, 1109, 1136, 1147, 1172, 1193, 1236, 1278, 1310, 1322, 1348, 1356, 1419, 1454, 1512, 1520, 1619, 1640, 1657, 1709, 2719, 2993, 3055, 3138, 3165, 3168, 3182, 3195, 3208, 3504, 3594
Zero-point energy: 467.7 kJ/mol
Entropy at 298.15 K (vibrations below 60 cm^-1 counted as 60): 446.0 J/(mol K)
Rotational constants (GHz): 2.372, 0.376, 0.333

**NC/C=C\c1cccc(S)c1, C9H11NS**

Frequencies (harmonic, cm-1): 51, 87, 125, 147, 151, 195, 231, 266, 286, 373, 414, 431, 468, 490, 600, 667, 693, 711, 756, 810, 863, 879, 912, 934, 946, 954, 989, 996, 1013, 1069, 1081, 1109, 1140, 1180, 1190, 1228, 1268, 1303, 1312, 1357, 1411, 1452, 1457, 1516, 1529, 1614, 1640, 1653, 1693, 2714, 3003, 3078, 3142, 3163, 3172, 3178, 3186, 3202, 3491, 3577
Zero-point energy: 469.8 kJ/mol
Entropy at 298.15 K (vibrations below 60 cm^-1 counted as 60): 434.2 J/(mol K)
Rotational constants (GHz): 1.272, 0.702, 0.468

**N#C/C=C/[C@H](C=O)c1ccc(C(F)(F)F)cc1, C12H8F3NO**

Frequencies (harmonic, cm-1): 6, 27, 34, 53, 70, 99, 114, 152, 170, 221, 244, 258, 293, 344, 396, 408, 420, 423, 480, 512, 561, 585, 614, 636, 647, 718, 758, 761, 814, 849, 857, 860, 928, 978, 985, 995, 998, 1038, 1039, 1092, 1129, 1149, 1183, 1201, 1211, 1213, 1244, 1266, 1327, 1337, 1351, 1358, 1363, 1412, 1450, 1556, 1630, 1667, 1693, 1779, 2280, 2948, 3048, 3179, 3184, 3184, 3192, 3213, 3214
Zero-point energy: 456.9 kJ/mol
Entropy at 298.15 K (vibrations below 60 cm^-1 counted as 60): 534.1 J/(mol K)
Rotational constants (GHz): 0.866, 0.198, 0.180

**CC(C)C(C)(C)CBr, C7H15Br**

Frequencies (harmonic, cm-1): 38, 98, 154, 198, 227, 235, 262, 298, 305, 325, 374, 390, 424, 468, 533, 660, 717, 846, 901, 929, 939, 956, 964, 979, 1020, 1078, 1128, 1141, 1200, 1211, 1267, 1277, 1303, 1364, 1377, 1401, 1405, 1417, 1427, 1475, 1491, 1492, 1498, 1511, 1515, 1518, 1520, 1528, 3033, 3034, 3037, 3039, 3042, 3094, 3103, 3104, 3108, 3111, 3118, 3121, 3126, 3132, 3161
Zero-point energy: 545.2 kJ/mol
Entropy at 298.15 K (vibrations below 60 cm^-1 counted as 60): 418.6 J/(mol K)
Rotational constants (GHz): 2.076, 0.818, 0.741